Bond lengths and angles (computed, gas phase, atoms numbered as in the SMILES, hydrogens last)

C=C(C)C[C@H](Cl)C(=C)C:

| bond | length (Å) |
| --- | --- |
| C1=C2 | 1.334 |
| C2-C3 | 1.500 |
| C2-C4 | 1.505 |
| C4-C5 | 1.528 |
| C5-Cl6 | 1.808 |
| C5-C7 | 1.500 |
| C7=C8 | 1.334 |
| C7-C9 | 1.498 |

| angle | value (degrees) |
| --- | --- |
| C1-C2-C3 | 122.1 |
| C1-C2-C4 | 121.0 |
| C3-C2-C4 | 116.9 |
| C2-C4-C5 | 112.6 |
| C4-C5-Cl6 | 107.8 |
| C4-C5-C7 | 114.2 |
| Cl6-C5-C7 | 109.7 |
| C5-C7-C8 | 119.4 |
| C5-C7-C9 | 117.8 |
| C8-C7-C9 | 122.8 |

C=C(C)C[C@H](Cl)CC#N:

| bond | length (Å) |
| --- | --- |
| C1=C2 | 1.335 |
| C2-C3 | 1.501 |
| C2-C4 | 1.506 |
| C4-C5 | 1.524 |
| C5-Cl6 | 1.790 |
| C5-C7 | 1.526 |
| C7-C8 | 1.463 |
| C8#N9 | 1.156 |

| angle | value (degrees) |
| --- | --- |
| C1-C2-C3 | 122.3 |
| C1-C2-C4 | 120.9 |
| C3-C2-C4 | 116.8 |
| C2-C4-C5 | 112.3 |
| C4-C5-Cl6 | 109.3 |
| C4-C5-C7 | 113.4 |
| Cl6-C5-C7 | 109.4 |
| C5-C7-C8 | 112.4 |
| C7-C8-N9 | 178.4 |

C=C(C)C[C@H](Cl)N(C)C:

| bond | length (Å) |
| --- | --- |
| C1=C2 | 1.334 |
| C2-C3 | 1.499 |
| C2-C4 | 1.505 |
| C4-C5 | 1.520 |
| C5-Cl6 | 1.886 |
| C5-N7 | 1.401 |
| N7-C8 | 1.453 |
| N7-C9 | 1.452 |

| angle | value (degrees) |
| --- | --- |
| C1-C2-C3 | 122.1 |
| C1-C2-C4 | 121.0 |
| C3-C2-C4 | 116.9 |
| C2-C4-C5 | 112.7 |
| C4-C5-Cl6 | 105.8 |
| C4-C5-N7 | 115.3 |
| Cl6-C5-N7 | 112.9 |
| C5-N7-C8 | 116.0 |
| C5-N7-C9 | 113.5 |
| C8-N7-C9 | 112.0 |